# Bonds broken and formed, computed (gas phase, 298.15 K, bond dissociation enthalpies in kcal/mol, from a machine-learned potential, ±0.5 kcal/mol)

CS(=O)(=O)CNC(=O)CN + hydrogen, [H][H] → CS(=O)(=O)CNC=O + methylamine, CN
Broken: C-C in CS(=O)(=O)CNC(=O)CN 84.8, H-H in hydrogen, [H][H] 104.1
Formed: C-H in CS(=O)(=O)CNC=O 95.6, C-H in methylamine, CN 92.7
ΔH = 188.9 - 188.3 = 0.6 kcal/mol